**Heats of reaction (computed, gas phase, 298.15 K, from a machine-learned potential, ±2 kJ/mol)**

reaction: heat of reaction (kJ/mol) | ΔG (kJ/mol)
CNC1(N)CCC1Cl + [H][H] = CNC(N)CCCCl: -114 | -86
CNC1(N)CCC1Cl + O = CNC1(N)CCC1O + Cl: 21 | 24
CNC1(N)CCC1Cl = CNC1(N)C=CC1 + Cl: 92 | 46
CNC1(N)CCC1Cl + ClCl = CNC1(N)CCC1(Cl)Cl + Cl: -123 | -118
CNC1(N)CCC1Cl + [H][H] = CCC(N)(CCl)NC: -128 | -97
CNC1(N)CCC1Cl + ClCl = CNC1(N)CC(Cl)C1Cl + Cl: -126 | -124
CNC1(NC(C)=O)CC1 + C = CC + CNC1(NC=O)CC1: 37 | 36
CNC1(NC(C)=O)CC1 + ClCl = CNC1(NC(=O)CCl)CC1 + Cl: -107 | -101
CNC1(NC(C)=O)CC1 + [H][H] = CCC(NC)NC(C)=O: -147 | -116
CNC1(NC(C)=O)CC1 + O = CC(=O)O + CNC1(N)CC1: 22 | 18
CNC1(NC(C)=O)CC1 + [H][H] = CNC(C)(C)NC(C)=O: -163 | -128
CNC1(NC(C)=O)CC1 + ClCl = CNC1(NC(C)=O)CC1Cl + Cl: -120 | -118